Calculated enthalpies of isomers (gas phase, 298.15 K, machine-learned potential, ±1.8 kJ/mol)

C10H11BrClN3O2S2

isomer	enthalpy above the lowest of these (kJ/mol)
C[C@](CS(=O)(=O)c1cncs1)([C@@H](Cl)Br)n1ccnc1	0.2
C[C@](CS(=O)(=O)c1cncs1)([C@H](Cl)Br)n1ccnc1	0.0

C9H18N2O2

isomer	enthalpy above the lowest of these (kJ/mol)
CC(C)(C)ON[C@H]1C[C@@H]2NC[C@@H]2O1	271.2
C[C@H]1CCC[C@](C=O)(CO)[C@@H]1NN	113.6
CC(=O)NCN(C)[C@]1(C(C)C)CO1	90.9
CC(C)(C)CNC(=O)[C@H](N)[C@H]1CO1	57.4
CC(=O)N[C@H]1CCC[C@@H](N(C)C)O1	0.0